# Calculated isomers (isolated molecules, 298.15 K)

## C4H9BN3O3P (±0.01 eV)

| isomer | relative enthalpy (eV) |
| --- | --- |
| C[P@](c1nnc[nH]1)[C@@H](O)B(O)O | 0.000 |
| C[P@](c1nnc[nH]1)[C@H](O)B(O)O | 0.003 |

## C13H21NO5S2 (±0.04 eV)

| isomer | relative enthalpy (eV) |
| --- | --- |
| COC(=O)[C@H]1C[C@H](OC(=O)[C@H]2CCCC[C@H]2NO)SCS1 | 0.000 |
| CC(=O)[C@H]1S[C@@H]2COCC[C@]2(O)C[C@H]1NS(=O)(=O)C1CC1 | 0.131 |